## Bond lengths and angles (computed, gas phase, atoms numbered as in the SMILES, hydrogens last)

### CC(C)(C)c1cccc2ccccc12 (1-tert-butylnaphthalene)

bond,length (Å)
C1-C2,1.537
C2-C3,1.532
C2-C4,1.537
C2-C5,1.534
C5:C6,1.379
C6:C7,1.411
C7:C8,1.364
C8:C9,1.415
C9:C10,1.417
C10:C11,1.368
C11:C12,1.408
C12:C13,1.372
C13:C14,1.423
C14:C5,1.443
C14:C9,1.426
C1-H15,1.090
C1-H16,1.085
C1-H17,1.091
C3-H18,1.090
C3-H19,1.090
C3-H20,1.090
C4-H21,1.090
C4-H22,1.085
C4-H23,1.091
C6-H24,1.078
C7-H25,1.081
C8-H26,1.082
C10-H27,1.082
C11-H28,1.081
C12-H29,1.081
C13-H30,1.075

angle,value (degrees)
C1-C2-C3,105.7
C1-C2-C4,111.7
C1-C2-C5,110.8
C3-C2-C4,105.8
C3-C2-C5,111.9
C4-C2-C5,110.8
C2-C5-C6,119.6
C2-C5-C14,122.8
C6-C5-C14,117.6
C5-C6-C7,123.0
C6-C7-C8,120.0
C7-C8-C9,119.9
C8-C9-C10,119.3
C8-C9-C14,120.4

### C[C@H](C[C@@H](O)C(F)(F)F)[C@]12C[C@H]1[C@H]([Si](C)(C)C)CN2

bond,length (Å)
C1-C2,1.525
C2-C3,1.534
C3-C4,1.526
C4-O5,1.400
C4-C6,1.519
C6-F7,1.331
C6-F8,1.335
C6-F9,1.344
C2-C10,1.515
C10-C11,1.497
C11-C12,1.515
C12-C13,1.518
C13-Si14,1.886
Si14-C15,1.868
Si14-C16,1.868
Si14-C17,1.874
C13-C18,1.550
C18-N19,1.475
C12-C10,1.511
N19-C10,1.464
C1-H20,1.089
C1-H21,1.091
C1-H22,1.089
C2-H23,1.098
C3-H24,1.092
C3-H25,1.092
C4-H26,1.098
O5-H27,0.978
C11-H28,1.081
C11-H29,1.081
C12-H30,1.081
C13-H31,1.095
C15-H32,1.091
C15-H33,1.091
C15-H34,1.091
C16-H35,1.091
C16-H36,1.091
C16-H37,1.091
C17-H38,1.091
C17-H39,1.092
C17-H40,1.092
C18-H41,1.090
C18-H42,1.089
N19-H43,1.015

angle,value (degrees)
C1-C2-C3,109.3
C1-C2-C10,112.0
C3-C2-C10,112.9
C2-C3-C4,115.4
C3-C4-O5,114.1
C3-C4-C6,110.4
O5-C4-C6,106.0
C4-C6-F7,111.8
C4-C6-F8,112.3
C4-C6-F9,110.6
F7-C6-F8,107.7
F7-C6-F9,107.1
F8-C6-F9,107.2
C2-C10-C11,121.5

### CC(=O)N[C@H]1CCN[C@H](Oc2cccc(CCO)c2)C1

bond,length (Å)
C1-C2,1.509
C2=O3,1.219
C2-N4,1.360
N4-C5,1.458
C5-C6,1.530
C6-C7,1.523
C7-N8,1.467
N8-C9,1.452
C9-O10,1.411
O10-C11,1.371
C11:C12,1.392
C12:C13,1.387
C13:C14,1.393
C14:C15,1.392
C15-C16,1.502
C16-C17,1.531
C17-O18,1.416
C15:C19,1.396
C9-C20,1.519
C20-C5,1.526
C19:C11,1.389
C1-H21,1.088
C1-H22,1.088
C1-H23,1.087
N4-H24,1.003
C5-H25,1.090
C6-H26,1.089
C6-H27,1.094
C7-H28,1.093
C7-H29,1.089
N8-H30,1.016
C9-H31,1.098
C12-H32,1.080
C13-H33,1.081
C14-H34,1.082
C16-H35,1.091
C16-H36,1.091
C17-H37,1.089
C17-H38,1.094
O18-H39,0.963
C19-H40,1.078
C20-H41,1.091
C20-H42,1.091

angle,value (degrees)
C1-C2-O3,122.2
C1-C2-N4,115.9
O3-C2-N4,121.9
C2-N4-C5,121.0
N4-C5-C6,111.2
N4-C5-C20,109.7
C6-C5-C20,110.7
C5-C6-C7,111.4
C6-C7-N8,112.9
C7-N8-C9,110.5
N8-C9-O10,110.3
N8-C9-C20,113.4
O10-C9-C20,106.3
C9-O10-C11,117.6